# Conformers (computed, gas phase, atoms numbered as in the SMILES, hydrogens last, ±0.004 eV)

## Cc1cc(OC(F)(F)F)sn1

conformer: shape, relative energy (eV)
- 1: C3-C4-O5-C6 -1°; C4-O5-C6-F7 -60°, 0.000
- 2: C3-C4-O5-C6 -139°; C4-O5-C6-F7 -63°, 0.006
- 3: C3-C4-O5-C6 1°; C4-O5-C6-F7 -180°, 0.023

15
Cc1cc(OC(F)(F)F)sn1 conformer 1, 0.000 eV
C 1.1214 2.4053 0.6275
C 0.8376 0.9496 0.8051
C 0.0067 0.1885 -0.0676
C -0.0358 -1.1018 0.3681
O -0.6845 -2.2067 -0.1138
C -1.4548 -2.0613 -1.2216
F -2.4399 -1.1892 -1.0353
F -0.7495 -1.6534 -2.2716
F -1.9733 -3.2397 -1.4887
S 0.9171 -1.2871 1.7760
N 1.3774 0.2968 1.8144
H 1.6945 2.5735 -0.2838
H 1.6922 2.7727 1.4748
H 0.1941 2.9709 0.5473
H -0.5032 0.5818 -0.9307

15
Cc1cc(OC(F)(F)F)sn1 conformer 2, 0.006 eV
C -0.3964 2.7066 1.0645
C -0.0383 1.2742 0.8405
C 0.0644 0.6583 -0.4371
C 0.3970 -0.6529 -0.2904
O 0.6527 -1.4932 -1.3464
C 0.1493 -2.7506 -1.2744
F 0.6672 -3.4342 -0.2546
F -1.1694 -2.7531 -1.1283
F 0.4607 -3.3622 -2.3959
S 0.5730 -1.0324 1.3759
N 0.1953 0.4910 1.8758
H -1.3791 2.9267 0.6488
H -0.4075 2.9174 2.1295
H 0.3250 3.3633 0.5798
H -0.0937 1.1411 -1.3877

15
Cc1cc(OC(F)(F)F)sn1 conformer 3, 0.023 eV
C -0.9243 0.7858 2.4433
C 0.1108 0.3869 1.4394
C -0.1739 0.0400 0.0892
C 0.9912 -0.2725 -0.5490
O 1.2497 -0.6637 -1.8354
C 0.2009 -0.7669 -2.6905
F 0.6834 -1.1543 -3.8507
F -0.6951 -1.6576 -2.2778
F -0.4289 0.3923 -2.8513
S 2.3116 -0.1228 0.5239
N 1.3794 0.3419 1.7984
H -0.7069 1.7776 2.8344
H -1.9143 0.7954 1.9946
H -0.9260 0.0897 3.2797
H -1.1574 0.0282 -0.3482

## OB(O)[C@H]1CCC[C@]2(F)CCCCC[C@@H]2NC1

- 1: H18-O1-B2-O3 0°; O1-B2-O3-H19 179°; O1-B2-C4-C5 171°, 0.000
- 2: H18-O1-B2-O3 -179°; O1-B2-O3-H19 179°; O1-B2-C4-C5 -27°, 0.123
- 3: H18-O1-B2-O3 -1°; O1-B2-O3-H19 0°; O1-B2-C4-C5 48°, 0.138
- 4: H18-O1-B2-O3 1°; O1-B2-O3-H19 0°; O1-B2-C4-C5 25°, 0.175
- 5: H18-O1-B2-O3 0°; O1-B2-O3-H19 1°; O1-B2-C4-C5 -149°, 0.176